**Bond strengths, calculated (gas phase, 298.15 K, machine-learned potential, ±0.019 eV)**

CC(=O)SCF

bond	radicals formed	bond dissociation enthalpy (eV)
C-S	C[C]=O + FC[S]	3.188
C-S	CC(=O)[S] + [CH2]F	3.333
C-C	[CH3] + O=[C]SCF	3.606
C-H	[CH2]C(=O)SCF + [H]	4.218
C-H	CC(=O)S[CH]F + [H]	4.290
C-F	[CH2]SC(C)=O + [F]	4.517

CC(=O)SCP(C)C

bond	radicals formed	bond dissociation enthalpy (eV)
C-P	[CH2]SC(C)=O + C[P]C	2.976
C-S	CC(=O)[S] + [CH2]P(C)C	3.200
C-P	C[P]CSC(C)=O + [CH3]	3.251
C-S	C[C]=O + CP(C)C[S]	3.269
C-C	[CH3] + CP(C)CS[C]=O	3.649
C-H	CC(=O)S[CH]P(C)C + [H]	3.994
C-H	[CH2]C(=O)SCP(C)C + [H]	4.204
C-H	[CH2]P(C)CSC(C)=O + [H]	4.241

CC(=O)SCS

bond	radicals formed	bond dissociation enthalpy (eV)
C-S	[CH2]SC(C)=O + [SH]	2.965
C-S	CC(=O)[S] + [CH2]S	3.070
C-S	C[C]=O + [S]CS	3.279
C-C	[CH3] + O=[C]SCS	3.667
S-H	CC(=O)SC[S] + [H]	3.824
C-H	CC(=O)S[CH]S + [H]	3.985
C-H	[CH2]C(=O)SCS + [H]	4.206

CC(=O)SC[N+](=O)[O-]

bond	radicals formed	bond dissociation enthalpy (eV)
C-N	[CH2]SC(C)=O + O=[N+][O-]	2.235
C-S	CC(=O)[S] + [CH2][N+](=O)[O-]	3.209
C-S	C[C]=O + O=[N+]([O-])C[S]	3.277
C-C	[CH3] + O=[C]SC[N+](=O)[O-]	3.708
C-H	CC(=O)S[CH][N+](=O)[O-] + [H]	4.171
C-H	[CH2]C(=O)SC[N+](=O)[O-] + [H]	4.227